Geometry and vibrations of COc1ccc(P(C)C)c(N(C)c2ccon2)c1, C13H17N2O2P, calculated (gas phase, Å, at the energy minimum)

35
COc1ccc(P(C)C)c(N(C)c2ccon2)c1 C13H17N2O2P
O 0.692 1.759 3.929
O -1.720 -3.363 0.307
C 0.329 1.438 -3.794
C -0.619 1.340 2.189
P 1.029 1.406 -2.097
C 0.177 -0.057 -1.398
N 1.521 1.196 2.948
C 0.735 0.965 1.918
H -0.762 1.414 -3.803
H 0.296 3.694 -1.815
H 2.931 -0.090 -0.310
H -2.161 -4.507 1.895
C -1.069 -2.280 -0.189
H 2.819 -0.784 1.331
C -1.560 -3.628 1.688
H -1.057 2.579 -1.523
C 0.008 2.747 -1.358
H -0.798 -0.754 -3.188
C 0.364 -0.350 -0.045
H -1.916 -2.792 2.293
H 3.231 0.925 1.114
H -0.078 -1.617 1.616
H -1.877 -2.689 -2.124
N 1.231 0.485 0.727
C -0.632 -0.932 -2.135
H -0.517 -3.834 1.933
H -1.472 1.262 1.541
C -0.253 -1.444 0.564
C -0.555 1.821 3.448
H 0.662 2.361 -4.268
H -1.294 2.236 4.111
H 0.714 0.606 -4.383
C -1.247 -2.025 -1.549
C 2.640 0.104 0.718
H 0.206 2.808 -0.290

Vibrational wavenumbers, cm⁻¹: 34, 52, 59, 66, 78, 112, 128, 143, 187, 193, 200, 212, 228, 236, 265, 270, 280, 299, 315, 350, 389, 416, 459, 483, 517, 536, 584, 636, 642, 672, 694, 718, 727, 758, 775, 788, 828, 836, 870, 884, 884, 909, 920, 926, 946, 965, 974, 1013, 1060, 1068, 1093, 1128, 1150, 1157, 1167, 1182, 1184, 1214, 1259, 1281, 1298, 1310, 1327, 1340, 1358, 1432, 1453, 1464, 1466, 1470, 1479, 1482, 1486, 1489, 1506, 1507, 1517, 1528, 1538, 1611, 1630, 1644, 3017, 3022, 3024, 3027, 3091, 3112, 3113, 3114, 3124, 3139, 3158, 3160, 3193, 3205, 3208, 3265, 3287
Zero-point energy: 7.686 eV
Entropy at 298.15 K (vibrations below 60 cm^-1 counted as 60): 577.7 J/(mol K)
Rotational constants (GHz): 0.404, 0.360, 0.222